# Calculated geometry and vibrations (gas phase, Å, at the energy minimum)

## CP(C)[C@@H]1O[C@@H]1c1cccs1, C8H11OPS

Frequencies (harmonic, cm-1): 22, 28, 74, 120, 182, 192, 204, 214, 229, 270, 341, 399, 426, 528, 571, 596, 683, 699, 707, 728, 760, 792, 828, 849, 857, 870, 884, 921, 927, 935, 969, 1043, 1068, 1097, 1132, 1157, 1252, 1274, 1316, 1325, 1339, 1389, 1432, 1467, 1469, 1478, 1482, 1490, 1585, 3023, 3026, 3072, 3111, 3114, 3125, 3126, 3128, 3219, 3238, 3257
Zero-point energy: 107.3 kcal/mol
Entropy at 298.15 K (vibrations below 60 cm^-1 counted as 60): 455.7 J/(mol K)
Rotational constants (GHz): 1.588, 0.519, 0.493

22
CP(C)[C@@H]1O[C@@H]1c1cccs1 C8H11OPS
C 0.6526 -0.0754 -1.3566
H -0.9692 1.8697 -2.9834
H -0.3999 -2.3685 4.0225
H -2.5679 -2.2032 2.5482
C -0.3826 2.3404 -2.1954
O -0.0022 -1.2714 -1.8177
H 0.5455 3.0686 0.6173
C 0.9100 2.0981 0.2825
H -0.8455 3.2973 -1.9569
S 0.9817 -1.9072 2.0684
H -1.9673 -1.6687 0.0279
C -1.5636 -2.0697 2.1779
H 1.1326 1.4960 1.1630
C -1.2465 -1.7857 0.8211
P -0.4045 1.2696 -0.7009
C 0.0979 -1.6678 0.6109
H 1.4851 0.2269 -1.9916
C -0.4544 -2.1608 2.9678
C 0.8031 -1.3633 -0.6509
H 0.6298 2.5187 -2.5612
H 1.7400 -1.8904 -0.8002
H 1.8254 2.2465 -0.2929

## CP(C)[C@@H]1O[C@@H]1c1ccncc1, C9H12NOP

Frequencies (harmonic, cm-1): 21, 40, 72, 118, 184, 188, 205, 216, 220, 271, 354, 384, 408, 412, 560, 607, 675, 686, 708, 729, 754, 802, 827, 846, 874, 891, 891, 929, 938, 968, 981, 1005, 1007, 1068, 1088, 1104, 1134, 1218, 1240, 1253, 1289, 1317, 1324, 1337, 1358, 1427, 1452, 1467, 1469, 1478, 1481, 1533, 1611, 1650, 3025, 3028, 3070, 3113, 3116, 3126, 3128, 3130, 3170, 3178, 3188, 3219
Zero-point energy: 120.9 kcal/mol
Entropy at 298.15 K (vibrations below 60 cm^-1 counted as 60): 458.8 J/(mol K)
Rotational constants (GHz): 1.566, 0.500, 0.474

24
CP(C)[C@@H]1O[C@@H]1c1ccncc1 C9H12NOP
O -0.2338 -2.2143 0.1638
H -3.4821 -0.8316 -1.4140
C 3.2011 1.2137 0.6969
C -3.3701 -0.5444 -0.3675
H -0.5543 1.7371 -1.4509
C -0.7181 -1.2013 -0.7329
H 1.3109 -1.8492 -1.2256
H -4.1316 0.1942 -0.1200
H 1.7884 0.7252 3.5708
H 3.9963 1.8273 0.2937
H -1.0696 -1.6033 -1.6831
P -1.7107 0.1598 -0.0119
C 1.4856 -0.4337 0.4157
H -2.2720 2.1156 -1.3272
H -1.7392 0.8043 -2.3939
C 2.5105 0.3357 -0.1278
N 2.9513 1.3585 2.0008
C 1.9750 0.6037 2.5118
C 1.2173 -0.2960 1.7720
C -1.5539 1.3045 -1.4418
H 0.4364 -0.8794 2.2358
C 0.7227 -1.3641 -0.4528
H 2.7716 0.2556 -1.1749
H -3.5316 -1.4178 0.2627

## CP(C)[C@@H]1O[C@H]1c1ccncc1, C9H12NOP

Frequencies (harmonic, cm-1): 30, 52, 70, 91, 183, 186, 192, 206, 238, 266, 321, 375, 385, 421, 544, 613, 675, 688, 731, 737, 767, 817, 831, 846, 880, 888, 892, 913, 945, 968, 983, 1006, 1007, 1087, 1095, 1104, 1132, 1222, 1240, 1252, 1272, 1303, 1317, 1333, 1357, 1429, 1456, 1467, 1469, 1478, 1482, 1533, 1613, 1651, 3027, 3030, 3074, 3116, 3117, 3129, 3132, 3135, 3173, 3176, 3192, 3207
Zero-point energy: 120.9 kcal/mol
Entropy at 298.15 K (vibrations below 60 cm^-1 counted as 60): 463.7 J/(mol K)
Rotational constants (GHz): 2.118, 0.376, 0.354

24
CP(C)[C@@H]1O[C@H]1c1ccncc1 C9H12NOP
O -0.7807 0.0112 1.6515
H -2.5638 0.1133 -0.1414
C 0.2493 0.5369 0.8014
H -3.8729 -0.7281 -2.0828
H 0.5543 2.5651 2.9982
H 3.6976 1.9171 0.4439
H -1.1298 -3.6800 -2.8461
C 2.7556 1.4624 0.1400
H -0.1305 1.1988 0.0231
H 2.2124 2.1685 -0.4896
C 1.3020 2.6675 2.2133
C -2.9377 -1.1987 -1.8086
H 2.9862 0.5702 -0.4405
C -0.1686 -0.8749 0.7209
H 0.8925 3.2714 1.4025
H 0.2959 -2.9760 -0.9464
C -0.6178 -2.4412 -1.1679
C -1.4192 -2.8374 -2.2316
H 2.1671 3.1792 2.6338
H 0.4853 -1.6129 1.1740
C -1.0125 -1.3518 -0.3994
N -2.5641 -2.2368 -2.5630
P 1.8067 0.9969 1.6434
C -2.2075 -0.7208 -0.7287

## CS(=O)(=O)[C@@H]1O[C@@H]1CCl, C4H7ClO3S

Frequencies (harmonic, cm-1): 33, 67, 129, 160, 193, 222, 230, 324, 383, 414, 442, 520, 568, 700, 779, 790, 813, 912, 944, 973, 979, 1050, 1133, 1144, 1188, 1224, 1274, 1299, 1352, 1359, 1392, 1459, 1464, 1465, 1490, 3062, 3111, 3136, 3146, 3169, 3178, 3210
Zero-point energy: 72.7 kcal/mol
Entropy at 298.15 K (vibrations below 60 cm^-1 counted as 60): 413.0 J/(mol K)
Rotational constants (GHz): 2.853, 0.608, 0.580

16
CS(=O)(=O)[C@@H]1O[C@@H]1CCl C4H7ClO3S
S -1.1190 0.0917 -0.7311
C 1.1927 1.4544 1.2676
H 1.2300 2.4182 0.7679
C -1.8464 -1.5128 -0.6982
O -1.5550 0.7977 0.4349
H -1.4917 -2.0858 -1.5499
C 1.5474 0.3558 0.3170
H 2.5851 0.3497 0.0018
H 0.9821 -0.7221 -1.5321
H -1.5873 -1.9885 0.2437
Cl 2.4037 1.4890 2.5788
O -1.2841 0.6636 -2.0329
C 0.6117 -0.3083 -0.5995
H 0.2180 1.3042 1.7103
H -2.9203 -1.3540 -0.7662
O 1.0333 -0.9526 0.5878